## Conformers (calculated, isolated molecules, atoms numbered as in the SMILES, hydrogens last, ±0.1 kcal/mol)

### CS/C=C/[C@H](O)C(N)=O

conformer,shape,relative energy (kcal/mol)
1,C1-S2-C3-C4 -2°; C3-C4-C5-O6 -125°; C4-C5-O6-H16 -133°; C4-C5-C7-N8 -50°; C5-C7-N8-H17 178°; hydrogen bond O6-H···O9 1.97 Å,0.00
2,C1-S2-C3-C4 -151°; C3-C4-C5-O6 -128°; C4-C5-O6-H16 -133°; C4-C5-C7-N8 -50°; C5-C7-N8-H17 15°; hydrogen bond O6-H···O9 1.97 Å,1.61
3,C1-S2-C3-C4 158°; C3-C4-C5-O6 -122°; C4-C5-O6-H16 -135°; C4-C5-C7-N8 -48°; C5-C7-N8-H17 15°; hydrogen bond O6-H···O9 1.98 Å,2.24
4,C1-S2-C3-C4 151°; C3-C4-C5-O6 -3°; C4-C5-O6-H16 158°; C4-C5-C7-N8 109°; C5-C7-N8-H17 -9°,4.01

### C[P@](CN)n1c(OCC/C=N/O)nnc1OCC(N)=O

conformer,shape,relative energy (kcal/mol)
1,C1-P2-C3-N4 171°; P2-C3-N4-H26 -180°; C1-P2-N5-C6 -127°; N5-C6-O7-C8 -153°; C6-O7-C8-C9 132°; hydrogen bond O12-H···N4 1.97 Å; hydrogen bond N19-H···N14 2.04 Å,0.00
2,C1-P2-C3-N4 -157°; P2-C3-N4-H26 -47°; C1-P2-N5-C6 -127°; N5-C6-O7-C8 -178°; C6-O7-C8-C9 -78°; hydrogen bond N19-H···N4 2.16 Å,0.76
3,C1-P2-C3-N4 -168°; P2-C3-N4-H26 63°; C1-P2-N5-C6 50°; N5-C6-O7-C8 -173°; C6-O7-C8-C9 178°,1.49
4,C1-P2-C3-N4 -167°; P2-C3-N4-H26 63°; C1-P2-N5-C6 55°; N5-C6-O7-C8 176°; C6-O7-C8-C9 -77°; hydrogen bond N19-H···N14 2.05 Å,1.57
5,C1-P2-C3-N4 78°; P2-C3-N4-H26 75°; C1-P2-N5-C6 -129°; N5-C6-O7-C8 -178°; C6-O7-C8-C9 -79°; hydrogen bond N19-H···N14 2.06 Å,1.59

### C[P@](CN)n1c(OCC/C=N\O)nnc1OCC(N)=O

conformer,shape,relative energy (kcal/mol)
1,C1-P2-C3-N4 79°; P2-C3-N4-H26 -165°; C1-P2-N5-C6 -128°; N5-C6-O7-C8 -178°; C6-O7-C8-C9 179°; hydrogen bond N19-H···N14 2.06 Å,0.00
2,C1-P2-C3-N4 -52°; P2-C3-N4-H26 59°; C1-P2-N5-C6 -149°; N5-C6-O7-C8 180°; C6-O7-C8-C9 79°; hydrogen bond N19-H···N4 2.12 Å,0.25
3,C1-P2-C3-N4 -173°; P2-C3-N4-H26 175°; C1-P2-N5-C6 -134°; N5-C6-O7-C8 -178°; C6-O7-C8-C9 78°; hydrogen bond N19-H···N14 2.04 Å,0.46
4,C1-P2-C3-N4 -159°; P2-C3-N4-H26 -147°; C1-P2-N5-C6 -131°; N5-C6-O7-C8 -177°; C6-O7-C8-C9 179°; hydrogen bond N4-H···O20 2.17 Å,0.86
5,C1-P2-C3-N4 -40°; P2-C3-N4-H26 80°; C1-P2-N5-C6 -74°; N5-C6-O7-C8 174°; C6-O7-C8-C9 177°; hydrogen bond N19-H···N4 2.11 Å,1.45

### O=C(Nc1nnc[nH]1)c1nccnc1/C=N/O

conformer,shape,relative energy (kcal/mol)
1,O1-C2-N3-C4 0°; C2-N3-C4-N5 -180°; O1-C2-C9-N10 -177°; N13-C14-C15-N16 15°; C15-N16-O17-H24 -179°; hydrogen bond N8-H···O1 2.08 Å,0.00
2,O1-C2-N3-C4 0°; C2-N3-C4-N5 178°; O1-C2-C9-N10 -148°; N13-C14-C15-N16 -137°; C15-N16-O17-H24 -179°; hydrogen bond N8-H···O1 2.07 Å,1.51

### O=C(Nc1nnc[nH]1)c1nccnc1/C=N\O

conformer,shape,relative energy (kcal/mol)
1,O1-C2-N3-C4 0°; C2-N3-C4-N5 180°; O1-C2-C9-N10 -180°; N13-C14-C15-N16 -1°; C15-N16-O17-H24 0°; hydrogen bond N8-H···O1 2.09 Å; hydrogen bond O17-H···N13 1.74 Å,0.00
2,O1-C2-N3-C4 0°; C2-N3-C4-N5 179°; O1-C2-C9-N10 -157°; N13-C14-C15-N16 -122°; C15-N16-O17-H24 179°; hydrogen bond N8-H···O1 2.08 Å,0.89
3,O1-C2-N3-C4 0°; C2-N3-C4-N5 179°; O1-C2-C9-N10 -174°; N13-C14-C15-N16 -73°; C15-N16-O17-H24 -180°; hydrogen bond N8-H···O1 2.09 Å,1.56
4,O1-C2-N3-C4 3°; C2-N3-C4-N5 176°; O1-C2-C9-N10 53°; N13-C14-C15-N16 103°; C15-N16-O17-H24 179°; hydrogen bond N3-H···O17 1.90 Å; hydrogen bond N8-H···O1 2.09 Å,4.83

### CSc1cc2c(cc1NC(C)=O)SCN2

conformer,shape,relative energy (kcal/mol)
1,C1-S2-C3-C4 -99°; C7-C8-N9-C10 9°; C8-N9-C10-C11 -176°,0.00
2,C1-S2-C3-C4 99°; C7-C8-N9-C10 -6°; C8-N9-C10-C11 176°,0.07
3,C1-S2-C3-C4 113°; C7-C8-N9-C10 -56°; C8-N9-C10-C11 11°,3.05
4,C1-S2-C3-C4 112°; C7-C8-N9-C10 -56°; C8-N9-C10-C11 10°,3.27
5,C1-S2-C3-C4 77°; C7-C8-N9-C10 -111°; C8-N9-C10-C11 -167°,3.82